Reaction enthalpies from bond strengths (calculated, isolated molecules, 298.15 K, bond dissociation enthalpies in kJ/mol, from a machine-learned potential, ±1.9 kJ/mol)

ON=Cc1nccs1 + [H][H] -> c1cscn1 + C=NO: ΔH -3 kJ/mol
  broken: C-C in ON=Cc1nccs1 469, H-H in [H][H] 435
  formed: C-H in c1cscn1 467, C-H in C=NO 440